Computed bond lengths and angles of O=S(=O)(N[C@@H]1CCCC[C@@H]2CCN[C@@H]21)c1ccc2c(c1)CC2 (isolated molecules, atoms numbered as in the SMILES, hydrogens last):

| bond | length (Å) |
| --- | --- |
| O1=S2 | 1.427 |
| S2=O3 | 1.429 |
| S2-N4 | 1.630 |
| N4-C5 | 1.470 |
| C5-C6 | 1.529 |
| C6-C7 | 1.525 |
| C7-C8 | 1.526 |
| C8-C9 | 1.529 |
| C9-C10 | 1.524 |
| C10-C11 | 1.528 |
| C11-C12 | 1.523 |
| C12-N13 | 1.466 |
| N13-C14 | 1.473 |
| S2-C15 | 1.765 |
| C15:C16 | 1.400 |
| C16:C17 | 1.395 |
| C17:C18 | 1.385 |
| C18:C19 | 1.390 |
| C19:C20 | 1.383 |
| C19-C21 | 1.518 |
| C21-C22 | 1.573 |
| C14-C5 | 1.528 |
| C20:C15 | 1.399 |
| C14-C10 | 1.558 |
| C22-C18 | 1.517 |
| N4-H23 | 1.009 |
| C5-H24 | 1.094 |
| C6-H25 | 1.093 |
| C6-H26 | 1.093 |
| C7-H27 | 1.092 |
| C7-H28 | 1.096 |
| C8-H29 | 1.094 |
| C8-H30 | 1.091 |
| C9-H31 | 1.092 |
| C9-H32 | 1.094 |
| C10-H33 | 1.095 |
| C11-H34 | 1.092 |
| C11-H35 | 1.090 |
| C12-H36 | 1.088 |
| C12-H37 | 1.093 |
| N13-H38 | 1.014 |
| C14-H39 | 1.094 |
| C16-H40 | 1.081 |
| C17-H41 | 1.081 |
| C20-H42 | 1.080 |
| C21-H43 | 1.088 |
| C21-H44 | 1.088 |
| C22-H45 | 1.088 |
| C22-H46 | 1.088 |

| angle | value (degrees) |
| --- | --- |
| O1-S2-O3 | 121.9 |
| O1-S2-N4 | 105.4 |
| O1-S2-C15 | 108.5 |
| O3-S2-N4 | 106.8 |
| O3-S2-C15 | 107.0 |
| N4-S2-C15 | 106.1 |
| S2-N4-C5 | 120.4 |
| N4-C5-C6 | 112.5 |
| N4-C5-C14 | 111.3 |
| C6-C5-C14 | 114.4 |
| C5-C6-C7 | 116.7 |
| C6-C7-C8 | 115.9 |
| C7-C8-C9 | 114.0 |
| C8-C9-C10 | 115.3 |